Isomers of C10H14O2, computed (gas phase, 298.15 K, from a machine-learned potential, ±0.5 kcal/mol):

isomer: enthalpy above the lowest of these (kcal/mol)
- CCC(O)(O)Cc1ccccc1: 0.0
- C[C@H](O)[C@@H](O)Cc1ccccc1: 7.9
- Cc1ccc(COCCO)cc1: 22.2
- COC[C@H](CO)c1ccccc1: 25.1
- C=C[C@H](O/C=C/C(C)=O)C(=C)C: 55.1
- C=C(CO/C=C/C(C)=O)C1CC1: 63.2
- O=C(/C=C/[C@H](O)C1CC1)C1CC1: 63.7
- C=C(C)/C=C/OCC(=C)[C@H]1CO1: 83.4